**Computed geometry (isolated molecules, Å, at the energy minimum)**

29
C7H17BN2O2
H 1.4529 -1.2967 -1.0297
H -0.1178 -2.8646 3.4474
H -2.6671 1.8102 -0.5435
H 0.7830 0.7962 1.0312
N 2.3276 0.6181 -0.8703
H -2.1467 -0.2707 3.1569
C 1.1612 -0.2653 -0.7851
H -2.5140 0.1945 -1.1985
H 3.6048 1.1750 -2.2851
H -2.7302 0.0924 1.1776
H 0.6714 0.4031 -2.7217
C -0.7372 1.3662 -1.3874
H 2.9033 0.4687 -0.0480
H -0.1353 2.0715 -0.8085
C 0.1217 0.1757 -1.8088
C -1.7566 0.4187 0.7953
C -1.9888 0.9564 -0.6143
H -1.0578 1.9028 -2.2819
H -0.5319 -0.6679 -2.0452
N 3.0801 0.3439 -2.0543
H -1.4287 1.2446 1.4374
C 0.6987 -0.2335 0.6698
O -1.6138 -1.0353 3.3760
H 3.7405 -0.4114 -1.9009
B -0.8076 -1.4314 2.3448
H -0.9764 -1.5019 0.1985
H 1.4074 -0.8271 1.2521
C -0.7398 -0.7214 0.9330
O -0.0027 -2.5108 2.5631
SMILES: NN[C@@H]1CCCC[C@H](B(O)O)C1

29
C8H16N2O3
C -1.9667 0.6979 -0.6031
H -2.8496 0.9855 -1.1760
H 3.7071 -0.0166 1.9403
H -1.9188 2.7140 0.1315
H 1.1905 -2.3509 -1.4703
H -0.5373 1.5763 1.7700
C -0.8192 -2.5311 -0.3936
C -0.1032 1.8211 0.7972
H 0.3920 2.7905 0.9119
H 3.7171 0.5814 0.4116
H -0.5436 0.3076 -2.1624
H -2.3363 0.2006 0.2955
O 0.8752 -1.4574 -1.6499
O -0.2982 -3.5986 -0.5965
C 0.3918 -0.6489 0.5811
N 3.1467 0.1179 1.1115
H -0.3690 -0.6804 1.3636
C -1.2079 1.9742 -0.2418
H -0.7842 2.3915 -1.1600
N 2.0171 0.9133 1.4719
H 1.3403 0.9214 -0.5357
H 2.2751 1.8937 1.5102
C 0.9487 0.7657 0.4806
H 1.2050 -1.3125 0.8763
O -2.0181 -2.4062 0.2002
H -1.8153 -0.8818 -2.0723
C -1.1519 -0.2672 -1.4625
C -0.1727 -1.1989 -0.7357
H -2.3146 -3.3020 0.4064
SMILES: NN[C@@H]1CCCC[C@](O)(C(=O)O)C1

36
C10H22N2OS
H 0.1253 -1.0568 3.6818
O -1.2329 -0.8041 -3.3875
H -1.7084 -0.1042 0.4696
H 1.0628 -0.6069 0.3855
H 0.3689 1.1797 3.6485
H -1.0992 1.9376 0.4544
H -1.7519 -1.5404 2.3494
H 1.2009 1.0440 -1.2918
H -0.8154 2.2390 -2.1035
H -1.8390 0.9203 -1.5747
H -1.0771 1.0493 2.6747
H 1.3859 -1.1890 -1.8700
C 0.2083 0.8482 -0.8673
H 0.3679 0.4994 -3.6176
C 0.6554 1.7325 1.6302
S 2.4462 1.3580 1.5412
H 0.7048 -3.5014 -1.5828
C -0.0063 0.8237 2.6875
H -0.7375 -1.3235 -2.7304
H 0.2608 2.8435 -0.1437
H -1.5832 -1.7205 -0.1771
H 2.7855 2.4679 0.8756
C -0.0236 1.8687 0.2608
H 0.6037 2.7283 2.0710
H -1.2313 1.0873 -4.0518
C 0.1987 -0.6961 2.6543
H 1.7416 -2.8782 -0.4782
C -0.6889 0.4949 -3.3162
C -0.7979 -1.5043 1.8175
C -0.8391 1.1557 -1.9494
N 0.7947 -2.8217 -0.8407
H -0.4349 -2.5307 1.7506
C -1.0492 -0.9720 0.4080
H 1.2237 -0.9197 2.3502
C 0.2330 -0.5805 -0.3250
N 0.5480 -1.5279 -1.4034
SMILES: NN[C@@H]1CCCC[C@@H](S)C[C@@H]1CCO